# Vibrations, computed (gas phase, harmonic)

## CC(=O)OCC(=O)[C@H](O)CO, C6H10O5

Frequencies (harmonic, cm-1): 35, 66, 81, 96, 127, 162, 204, 223, 299, 304, 329, 436, 453, 506, 543, 581, 613, 658, 666, 739, 839, 872, 900, 952, 1016, 1042, 1075, 1085, 1107, 1131, 1186, 1236, 1247, 1283, 1315, 1351, 1390, 1400, 1412, 1420, 1451, 1470, 1480, 1488, 1504, 1775, 1792, 3057, 3070, 3086, 3093, 3122, 3146, 3150, 3187, 3711, 3755
Zero-point energy: 105.4 kcal/mol
Entropy at 298.15 K (vibrations below 60 cm^-1 counted as 60): 448.3 J/(mol K)
Rotational constants (GHz): 1.952, 0.755, 0.676

## CC(=O)OCC(=O)[C@H](O)S(C)(=O)=O, C6H10O6S

Frequencies (harmonic, cm-1): 20, 42, 60, 67, 95, 113, 130, 178, 206, 214, 261, 300, 313, 342, 356, 403, 429, 473, 496, 527, 550, 607, 656, 737, 761, 813, 860, 903, 972, 978, 994, 1034, 1069, 1074, 1138, 1152, 1186, 1226, 1275, 1308, 1319, 1350, 1375, 1408, 1423, 1436, 1454, 1460, 1465, 1481, 1487, 1790, 1803, 3063, 3067, 3069, 3089, 3146, 3146, 3171, 3186, 3191, 3668
Zero-point energy: 107.7 kcal/mol
Entropy at 298.15 K (vibrations below 60 cm^-1 counted as 60): 507.1 J/(mol K)
Rotational constants (GHz): 1.656, 0.385, 0.362